## Isomers (computed, isolated molecules, 298.15 K, ±1.1 kJ/mol)

### C18H25NOS2

isomer: relative enthalpy (kJ/mol)
C/C(=C/N(CC1CCSCC1)[C@H]1CSCO1)c1ccccc1: 0
C/C(=C\N(CC1CCSCC1)[C@H]1CSCO1)c1ccccc1: 9

### C9H16

C[C@@]12CCC[C@H]1CCC2: 43
C[C@@]12CCC[C@@H]1CCC2: 0

### C12H17N3O

Cc1cnc(C[C@H]2C[C@@H]3CCO[C@@H]3N2)nc1: 0
Cc1cnc(C[C@H]2C[C@H]3CCO[C@H]3N2)nc1: 0
Cc1cnc(C[C@H]2C[C@H]3CCO[C@@H]3N2)nc1: 66
Cc1cnc(C[C@H]2C[C@@H]3CCO[C@H]3N2)nc1: 69

### C14H21N3O4

COC(=O)c1ccc(O)c(NCC[C@H]2CN[C@@H](OC)C2)n1: 0
COC(=O)c1ccc(O)c(NCC[C@H]2CN[C@H](OC)C2)n1: 6

### C11H11FS

Fc1ccc(/C(=C\S)C2CC2)cc1: 5
Fc1ccc(/C(=C/S)C2CC2)cc1: 0

### C10H14N2O

CO/C=C/NNc1cccc(C)c1: 7
CO/C=C\NNc1cccc(C)c1: 0

### C16H23N

c1ccc2c(c1)CCC[C@H]1CCCCNC[C@H]21: 0
c1ccc2c(c1)CCC[C@H]1CCCCNC[C@@H]21: 1

### C13H22O3

OC[C@H]1CC[C@H]2CO[C@H](CO)[C@@H]3CCC[C@@]123: 123
OC[C@H]1CC[C@H]2CO[C@@H](CO)[C@@H]3CCC[C@]123: 0
OC[C@H]1CC[C@H]2CO[C@H](CO)[C@H]3CCC[C@@]123: 14
OC[C@H]1CC[C@H]2CO[C@@H](CO)[C@H]3CCC[C@]123: 43